**Conformers, calculated (gas phase, atoms numbered as in the SMILES, hydrogens last, from a machine-learned potential, ±0.004 eV)**

CN(c1ccc(B(O)O)c(C(F)F)c1)c1c[nH]cn1

conformer: shape, ΔE (eV)
1: C1-N2-C3-C4 169°; C5-C6-B7-O8 -154°; C6-B7-O8-H25 8°; C6-B7-O9-H26 -176°; C6-C10-C11-F12 169°, 0.000
2: C1-N2-C3-C4 168°; C5-C6-B7-O8 21°; C6-B7-O8-H25 6°; C6-B7-O9-H26 180°; C6-C10-C11-F12 -104°, 0.087
3: C1-N2-C3-C4 8°; C5-C6-B7-O8 -174°; C6-B7-O8-H25 -178°; C6-B7-O9-H26 -178°; C6-C10-C11-F12 -165°, 0.139
4: C1-N2-C3-C4 -162°; C5-C6-B7-O8 -172°; C6-B7-O8-H25 -178°; C6-B7-O9-H26 -179°; C6-C10-C11-F12 -166°, 0.234
5: C1-N2-C3-C4 164°; C5-C6-B7-O8 -166°; C6-B7-O8-H25 -178°; C6-B7-O9-H26 -177°; C6-C10-C11-F12 72°, 0.234

CN(c1ccc(/C=N\O)cc1)c1ccno1

1: C1-N2-C3-C4 22°; C5-C6-C7-N8 1°; C7-N8-O9-H23 -180°; C1-N2-C12-C13 -155°, 0.000
2: C1-N2-C3-C4 156°; C5-C6-C7-N8 1°; C7-N8-O9-H23 180°; C1-N2-C12-C13 154°, 0.001
3: C1-N2-C3-C4 151°; C5-C6-C7-N8 179°; C7-N8-O9-H23 -179°; C1-N2-C12-C13 -7°, 0.037